**Calculated geometry and vibrations (gas phase, Å, at the energy minimum)**

C#Cc1nscc1Oc1cccc(S(N)(=O)=O)c1, C11H8N2O3S2

Frequencies (harmonic, cm-1): 21, 23, 34, 48, 115, 124, 139, 151, 170, 223, 263, 289, 312, 325, 353, 388, 417, 446, 450, 496, 503, 514, 548, 570, 586, 604, 617, 644, 660, 674, 696, 704, 741, 790, 804, 814, 856, 873, 884, 896, 923, 934, 997, 1014, 1089, 1097, 1120, 1161, 1177, 1181, 1197, 1262, 1303, 1345, 1372, 1414, 1446, 1467, 1515, 1564, 1588, 1638, 1645, 2177, 3197, 3212, 3213, 3222, 3256, 3460, 3541, 3659
Zero-point energy: 110.3 kcal/mol
Entropy at 298.15 K (vibrations below 60 cm^-1 counted as 60): 541.3 J/(mol K)
Rotational constants (GHz): 0.571, 0.234, 0.208

26
C11H8N2O3S2
S -4.111 1.685 -1.097
C -2.387 -0.984 0.989
O 1.322 2.804 0.737
C -2.838 -0.069 -0.006
C 1.632 0.338 0.054
H -1.598 -2.465 2.515
C 0.338 0.346 -0.457
C -1.962 -1.774 1.796
O 3.559 1.736 1.059
C 0.809 -1.777 -1.514
N 1.695 1.192 2.586
H 2.778 -2.558 -1.233
O -1.314 -0.821 -1.800
C 2.525 -0.690 -0.210
S 2.134 1.682 1.080
H 3.528 -0.649 0.186
H 2.495 1.131 3.198
C -2.912 0.970 -2.061
H 0.461 -2.594 -2.129
H -2.710 1.251 -3.080
N -3.821 0.783 0.242
C -0.063 -0.730 -1.233
C -2.285 0.009 -1.319
C 2.099 -1.749 -1.007
H -0.318 1.180 -0.255
H 0.946 1.755 2.960

O=C(O)Cc1cccc(-c2ccc(Cl)cc2)c1, C14H11ClO2

Frequencies (harmonic, cm-1): 24, 30, 48, 57, 78, 113, 166, 235, 251, 269, 308, 340, 355, 418, 422, 457, 485, 511, 522, 576, 590, 640, 659, 673, 690, 715, 733, 764, 802, 844, 850, 878, 907, 923, 926, 960, 970, 987, 994, 1018, 1033, 1067, 1115, 1121, 1124, 1154, 1188, 1200, 1216, 1218, 1287, 1301, 1315, 1332, 1337, 1350, 1411, 1423, 1463, 1475, 1519, 1541, 1612, 1637, 1646, 1659, 1821, 3046, 3114, 3175, 3184, 3184, 3188, 3189, 3202, 3212, 3213, 3769
Zero-point energy: 134.7 kcal/mol
Entropy at 298.15 K (vibrations below 60 cm^-1 counted as 60): 513.4 J/(mol K)
Rotational constants (GHz): 0.885, 0.178, 0.152

28
C14H11ClO2
C 0.554 2.888 -0.437
H 1.635 2.907 -0.423
H -2.124 -4.989 1.234
C -1.514 1.670 -0.378
C 2.474 -0.998 -1.055
C -1.533 4.063 -0.467
C -0.117 1.664 -0.384
H 0.376 5.033 -0.509
C -0.145 4.088 -0.478
C 0.353 -3.000 1.366
H 3.364 -1.134 -1.652
Cl -2.413 5.554 -0.513
H 2.538 -2.983 -0.236
H -0.711 -0.527 1.062
H 2.142 1.007 -1.735
H 1.048 -3.838 1.367
C -2.226 2.861 -0.418
C 0.855 -1.878 0.504
H -2.050 0.730 -0.363
C -1.009 -3.516 0.966
H -3.306 2.862 -0.420
O -1.826 -2.941 0.301
C 2.006 -2.041 -0.261
C 0.179 -0.661 0.461
C 1.791 0.208 -1.095
C 0.630 0.389 -0.337
O -1.229 -4.739 1.495
H 0.258 -2.680 2.407

CC#C[C@H]1C[N@@]1CCl, C6H8ClN

Frequencies (harmonic, cm-1): 7, 48, 106, 123, 220, 276, 305, 368, 408, 501, 558, 711, 786, 793, 889, 975, 1011, 1043, 1056, 1059, 1087, 1113, 1170, 1204, 1256, 1318, 1344, 1395, 1420, 1491, 1492, 1492, 1509, 2317, 3050, 3050, 3119, 3125, 3126, 3142, 3178, 3222
Zero-point energy: 79.9 kcal/mol
Entropy at 298.15 K (vibrations below 60 cm^-1 counted as 60): 397.7 J/(mol K)
Rotational constants (GHz): 2.027, 1.205, 0.824

16
C6H8ClN
N 1.024 0.387 1.666
C 1.724 0.911 0.524
H -0.994 -0.060 2.204
C -1.907 -0.098 -2.375
H -1.899 -1.078 -2.848
H -2.937 0.252 -2.330
C -0.293 -0.224 1.399
H 1.028 -1.539 2.635
H 1.476 0.411 -0.413
C 0.904 -1.069 1.671
H 2.791 0.862 0.715
H -1.342 0.590 -3.000
Cl 1.308 2.627 0.295
C -0.858 -0.204 0.074
H 1.307 -1.607 0.821
C -1.331 -0.161 -1.036